A relaxed molecule: calculated positions (Å); atoms in the order of the SMILES, hydrogens last

## O=C(O)C[C@H](O)S

13
O=C(O)C[C@H](O)S
O -0.403 -1.660 -0.176
C 0.607 -1.029 0.039
O 1.823 -1.591 0.021
C 0.668 0.432 0.378
C -0.653 1.156 0.143
O -1.686 0.617 0.918
S -1.056 1.320 -1.631
H 1.695 -2.530 -0.169
H 0.925 0.499 1.437
H 1.475 0.891 -0.187
H -0.538 2.190 0.465
H -1.779 -0.305 0.652
H -1.076 0.008 -1.891

Bonds of each atom but hydrogen, with their lengths:
O1: C2 1.210
C2: O1 1.210, O3 1.340, C4 1.501
O3: C2 1.340, H8 0.967
C4: C2 1.501, C5 1.525, H9 1.092, H10 1.087
C5: C4 1.525, O6 1.399, S7 1.827, H11 1.089
O6: C5 1.399, H12 0.964
S7: C5 1.827, H13 1.338

Angles: O1–C2–O3 122°, O1–C2–C4 126°, O3–C2–C4 112°, C2–C4–C5 113°, C4–C5–O6 112°, C4–C5–S7 113°, O6–C5–S7 114°